Conformers (computed, isolated molecules, atoms numbered as in the SMILES, hydrogens last, machine-learned potential, ±0.004 eV)

CO[C@@H]1CCC[C@@H](CN)O1:

| conformer | shape | ΔE (eV) |
| --- | --- | --- |
| 1 | C1-O2-C3-C4 -177°; C6-C7-C8-N9 -178°; C7-C8-N9-H24 -64°; O2 on C3 axial; C8 on C7 equatorial | 0.000 |
| 2 | C1-O2-C3-C4 -175°; C6-C7-C8-N9 -179°; C7-C8-N9-H24 64°; O2 on C3 axial; C8 on C7 equatorial | 0.014 |
| 3 | C1-O2-C3-C4 -174°; C6-C7-C8-N9 60°; C7-C8-N9-H24 180°; O2 on C3 axial; C8 on C7 equatorial | 0.035 |
| 4 | C1-O2-C3-C4 -175°; C6-C7-C8-N9 -63°; C7-C8-N9-H24 -165°; O2 on C3 axial; C8 on C7 equatorial | 0.072 |
| 5 | C1-O2-C3-C4 -175°; C6-C7-C8-N9 -66°; C7-C8-N9-H24 -74°; O2 on C3 axial; C8 on C7 equatorial | 0.073 |

CO[C@@H]1CCC[C@H](CN)O1:

| conformer | shape | ΔE (eV) |
| --- | --- | --- |
| 1 | C1-O2-C3-C4 -173°; C6-C7-C8-N9 176°; C7-C8-N9-H24 61°; O2 on C3 equatorial; C8 on C7 equatorial | 0.000 |
| 2 | C1-O2-C3-C4 -174°; C6-C7-C8-N9 -64°; C7-C8-N9-H24 -51°; O2 on C3 equatorial; C8 on C7 equatorial | 0.029 |
| 3 | C1-O2-C3-C4 -174°; C6-C7-C8-N9 63°; C7-C8-N9-H24 -63°; O2 on C3 equatorial; C8 on C7 equatorial | 0.068 |
| 4 | C1-O2-C3-C4 59°; C6-C7-C8-N9 179°; C7-C8-N9-H24 -64°; O2 on C3 equatorial; C8 on C7 equatorial | 0.103 |
| 5 | C1-O2-C3-C4 -175°; C6-C7-C8-N9 169°; C7-C8-N9-H24 168°; O2 on C3 equatorial; C8 on C7 equatorial | 0.123 |

CO[C@@H]1CCC[C@H](CO)O1:

| conformer | shape | ΔE (eV) |
| --- | --- | --- |
| 1 | C1-O2-C3-C4 -173°; C6-C7-C8-O9 -180°; C7-C8-O9-H24 51°; O2 on C3 equatorial; C8 on C7 equatorial | 0.000 |
| 2 | C1-O2-C3-C4 57°; C6-C7-C8-O9 -180°; C7-C8-O9-H24 48°; O2 on C3 equatorial; C8 on C7 equatorial; hydrogen bond O9-H···O10 2.26 Å | 0.094 |
| 3 | C1-O2-C3-C4 57°; C6-C7-C8-O9 -63°; C7-C8-O9-H24 -53°; O2 on C3 equatorial; C8 on C7 equatorial | 0.124 |
| 4 | C1-O2-C3-C4 -175°; C6-C7-C8-O9 167°; C7-C8-O9-H24 166°; O2 on C3 equatorial; C8 on C7 equatorial | 0.131 |
| 5 | C1-O2-C3-C4 -88°; C6-C7-C8-O9 -179°; C7-C8-O9-H24 50°; O2 on C3 equatorial; C8 on C7 equatorial | 0.154 |

CO[C@@H]1CCC[C@H](N(C)C)O1:

| conformer | shape | ΔE (eV) |
| --- | --- | --- |
| 1 | C1-O2-C3-C4 -174°; C6-C7-N8-C9 171°; O2 on C3 equatorial; N8 on C7 equatorial | 0.000 |
| 2 | C1-O2-C3-C4 61°; C6-C7-N8-C9 -62°; O2 on C3 equatorial; N8 on C7 equatorial | 0.103 |
| 3 | C1-O2-C3-C4 -175°; C6-C7-N8-C9 -180°; O2 on C3 equatorial; N8 on C7 equatorial | 0.107 |
| 4 | C1-O2-C3-C4 -173°; C6-C7-N8-C9 -62° | 0.135 |
| 5 | C1-O2-C3-C4 -87°; C6-C7-N8-C9 -64°; O2 on C3 equatorial; N8 on C7 equatorial | 0.169 |

CO[C@@H]1CCC[C@@H](NC(C)=O)O1:

| conformer | shape | ΔE (eV) |
| --- | --- | --- |
| 1 | C1-O2-C3-C4 -178°; C6-C7-N8-C9 -160°; C7-N8-C9-C10 -174° | 0.000 |
| 2 | C1-O2-C3-C4 -178°; C6-C7-N8-C9 -162°; C7-N8-C9-C10 -170° | 0.000 |
| 3 | C1-O2-C3-C4 -83°; C6-C7-N8-C9 -168°; C7-N8-C9-C10 18°; O2 on C3 axial; N8 on C7 equatorial | 0.013 |
| 4 | C1-O2-C3-C4 -84°; C6-C7-N8-C9 -84°; C7-N8-C9-C10 -175°; O2 on C3 axial; N8 on C7 equatorial | 0.047 |
| 5 | C1-O2-C3-C4 -173°; C6-C7-N8-C9 -82°; C7-N8-C9-C10 -174° | 0.081 |

CO[C@@H]1CCC[C@H](SC)O1:

| conformer | shape | ΔE (eV) |
| --- | --- | --- |
| 1 | C1-O2-C3-C4 -175°; C6-C7-S8-C9 175°; O2 on C3 equatorial; S8 on C7 equatorial | 0.000 |
| 2 | C1-O2-C3-C4 -174°; C6-C7-S8-C9 -62°; O2 on C3 equatorial; S8 on C7 equatorial | 0.022 |
| 3 | C1-O2-C3-C4 60°; C6-C7-S8-C9 174°; O2 on C3 equatorial; S8 on C7 equatorial | 0.090 |
| 4 | C1-O2-C3-C4 -175°; C6-C7-S8-C9 74°; O2 on C3 equatorial; S8 on C7 equatorial | 0.112 |
| 5 | C1-O2-C3-C4 62°; C6-C7-S8-C9 -62°; O2 on C3 equatorial; S8 on C7 equatorial | 0.145 |